## Computed conformers (isolated molecules, atoms numbered as in the SMILES, hydrogens last, ±0.004 eV)

### O=S(=O)(Nc1nc[nH]n1)c1ncncn1

conformer: shape, ΔE (eV)
1: O1-S2-N4-C5 170°; S2-N4-C5-N6 -177°; O1-S2-C10-N11 -77°, 0.000
2: O1-S2-N4-C5 -171°; S2-N4-C5-N6 8°; O1-S2-C10-N11 76°, 0.006
3: O1-S2-N4-C5 -61°; S2-N4-C5-N6 149°; O1-S2-C10-N11 -86°; hydrogen bond N4-H···N11 2.20 Å, 0.211

### O/N=C\c1n[nH]cc1C(F)(F)F

1: H13-O1-N2-C3 0°; N2-C3-C4-N5 0°; C7-C8-C9-F10 -120°; hydrogen bond O1-H···N5 1.82 Å, 0.000
2: H13-O1-N2-C3 178°; N2-C3-C4-N5 141°; C7-C8-C9-F10 -93°, 0.060

### COC(=O)c1ccc2ccc([N+](=O)[O-])cc2n1

1: C1-O2-C3-O4 0°; O2-C3-C5-C6 -179°; C10-C11-N12-O13 0°, 0.000
2: C1-O2-C3-O4 0°; O2-C3-C5-C6 1°; C10-C11-N12-O13 -180°, 0.071
3: C1-O2-C3-O4 167°; O2-C3-C5-C6 149°; C10-C11-N12-O13 2°, 0.329